Calculated tautomers (gas phase, 298.15 K, ±1.5 kJ/mol)

tautomer A       tautomer B       ΔH (A to B) (kJ/mol)  ΔG (A to B) (kJ/mol)
CN=NCOC(C)=O     C=C(O)OCN=NC     108.1                 111.0
CC(CC=O)S(C)=O   CC(C=CO)S(C)=O   7.8                   13.1
CCC[N+](=O)[O-]  CCC=[N+]([O-])O  49.8                  49.4